Proton affinities of CCc1cnc[nH]1, calculated (gas phase, 298.15 K, ±0.4 kcal/mol)

ion formed        atom  proton affinity (kcal/mol)
CCc1c[nH+]c[nH]1  N     231.0